A distorted molecule: calculated positions (Å) and forces (eV/Å, ±0.009); atoms in the order of the SMILES, hydrogens last

CC(=O)O/C=C/C(=O)O:

Energy above the relaxed shape: 0.441 eV

atom  x (Å)   y (Å)   z (Å)   Fx (eV/Å)  Fy (eV/Å)  Fz (eV/Å)
C1    -1.999  2.360   0.507   -0.008     0.023      -0.006
C2    -0.699  1.634   0.617   -0.022     -0.013     -0.014
O3    0.279   1.995   1.201   0.024      0.010      0.017
O4    -0.770  0.444   -0.070  0.006      -0.008     -0.005
C5    0.345   -0.345  -0.055  -0.001     0.045      0.022
C6    0.334   -1.502  -0.714  0.012      -0.082     -0.040
C7    1.497   -2.396  -0.726  -0.264     0.139      -0.025
O8    1.527   -3.456  -1.299  0.068      0.043      0.046
O9    2.550   -1.921  -0.024  -6.214     5.831      0.585
H10   -2.799  1.737   0.902   -0.002     -0.011     0.003
H11   -2.220  2.555   -0.541  0.007      -0.005     0.007
H12   -1.938  3.290   1.059   0.002      -0.002     -0.004
H13   1.184   0.033   0.508   -0.002     -0.002     -0.001
H14   -0.531  -1.838  -1.264  0.000      0.007      0.006
H15   3.157   -2.511  -0.093  6.394      -5.974     -0.592